Calculated tautomers (isolated molecules, 298.15 K, ±0.5 kcal/mol)

tautomer A	tautomer B	ΔH (A to B) (kcal/mol)	ΔG (A to B) (kcal/mol)
C=C(C#N)COC=CC(N)=O	C=C(C#N)COC=CC(=N)O	11.3	12.6
C=C(C)C(=C)COC=CNC(C)=O	C=C(C)C(=C)COC=CN=C(C)O	12.6	12.9
C=C(C)C(=C)COC=CNC(C)=O	C=C(O)NC=COCC(=C)C(=C)C	25.3	25.8
C=C(CC)COC=CS	C=C(CC)COCC=S	6.2	5.7
C=C(CN)COC=CC(C)=O	C=C(O)C=COCC(=C)CN	13.3	13.7
C=C(CN)COC=CCC(=O)O	C=C(CN)COC=CC=C(O)O	18.4	18.9
C=C(CN)COC=C[N+](=O)[O-]	C=C(CN)COC=C=[N+]([O-])O	37.9	38.6
C=C(COC=CC(C)=O)C(N)=O	C=C(O)C=COCC(=C)C(N)=O	12.7	13.2
C=C(COC=CC(C)=O)C(N)=O	C=C(COC=CC(C)=O)C(=N)O	12.1	12.7
C=C(COC=CC(C)=O)C(N)=O	C=C(O)C=COCC(=C)C(=N)O	23.8	24.4